# Proton affinities of C=CC(SC=CCC(C)=O)C(N)=O, computed (gas phase, 298.15 K, ±0.02 eV)

ion formed,atom,proton affinity (eV)
C=CC(SC=CCC(C)=O)C(N)=[OH+],O,9.744
C=CC([SH+]C=CCC(C)=O)C(N)=O,S,8.955